Dissociation curves of C1=NC1 and c1ccoc1 (furan), C···O, calculated (gas phase, molecules kept rigid in the shapes that they have in contact, zero with the same shapes far apart, machine-learned potential, ±0.004 eV):

distance (Å)  energy (eV)
2.66          -0.049
2.86          -0.124
3.06          -0.140
3.26          -0.131
3.46          -0.114
3.76          -0.086
4.06          -0.063
4.56          -0.038
5.06          -0.023
6.06          -0.010
7.06          -0.005
9.06          -0.002